**Calculated heats of reaction (isolated molecules, 298.15 K, from a machine-learned potential, ±3 kJ/mol)**

reaction: heat of reaction (kJ/mol), Gibbs energy of reaction (kJ/mol)
CP(C)CC(=O)Br + Cl → CP(C)CC(=O)Cl + Br: 4.7, 4.6
CP(C)CC(=O)Br + ClCl → CP(C)C(Cl)C(=O)Br + Cl: -93.9, -92.0
C=CCOCC=CC(=O)O + C=CC=C → C=CCOCC1CC=CCC1C(=O)O: -162.1, -100.2
C=CCOCC=CC(=O)O + BrBr → O=C(O)C=CCOCC(Br)CBr: -121.2, -71.9